Effects of one substituent (computed, isolated molecules, 298.15 K, machine-learned potential, ±2 kJ/mol)

Bond dissociation enthalpy:

| substituent | molecule | product | bond dissociation enthalpy (kJ/mol) |
| --- | --- | --- | --- |
| phenyl | O=[N+]([O-])OCC(O)Cc1ccccc1 | O=[N+]([O-])OC[CH]O + [CH2]c1ccccc1 | 306 |
| amino | NCC(O)CO[N+](=O)[O-] | [CH2]N + O=[N+]([O-])OC[CH]O | 331 |
| methoxy | COCC(O)CO[N+](=O)[O-] | [CH2]OC + O=[N+]([O-])OC[CH]O | 344 |
| chloro | O=[N+]([O-])OCC(O)CCl | O=[N+]([O-])OC[CH]O + [CH2]Cl | 347 |
| H | CC(O)CO[N+](=O)[O-] | [CH3] + O=[N+]([O-])OC[CH]O | 358 |
| aminomethyl | NCCC(O)CO[N+](=O)[O-] | [CH2]CN + O=[N+]([O-])OC[CH]O | 365 |
| methylsulfonyl | CS(=O)(=O)CC(O)CO[N+](=O)[O-] | [CH2]S(C)(=O)=O + O=[N+]([O-])OC[CH]O | 369 |

Proton affinity:

| substituent | molecule | product | proton affinity (kJ/mol) |
| --- | --- | --- | --- |
| bromo | Brc1cccnc1Br | Brc1ccc[nH+]c1Br | 894 |
| H | Brc1cccnc1 | Brc1ccc[nH+]c1 | 909 |
| formyl | O=Cc1ncccc1Br | O=Cc1[nH+]cccc1Br | 909 |
| phosphonooxy | O=P(O)(O)Oc1ncccc1Br | O=P(O)(O)Oc1[nH+]cccc1Br | 913 |
| ethynyl | C#Cc1ncccc1Br | C#Cc1[nH+]cccc1Br | 916 |
| azidocarbonyl | [N-]=[N+]=NC(=O)c1ncccc1Br | [N-]=[N+]=NC(=O)c1[nH+]cccc1Br | 918 |
| vinyl | C=Cc1ncccc1Br | C=Cc1[nH+]cccc1Br | 925 |
| methyl | Cc1ncccc1Br | Cc1[nH+]cccc1Br | 928 |
| methoxycarbonyl | COC(=O)c1ncccc1Br | COC(=O)c1[nH+]cccc1Br | 931 |
| ethyl | CCc1ncccc1Br | CCc1[nH+]cccc1Br | 936 |
| dimethylphosphino | CP(C)c1ncccc1Br | CP(C)c1[nH+]cccc1Br | 944 |
| benzyl | Brc1cccnc1Cc1ccccc1 | Brc1ccc[nH+]c1Cc1ccccc1 | 954 |